**Calculated conformers (isolated molecules, atoms numbered as in the SMILES, hydrogens last, ±0.1 kcal/mol)**

C#Cc1ccccc1C(=O)OC

conformer: shape | energy above the lowest (kcal/mol)
1: C7-C8-C9-O10 19°; C8-C9-O11-C12 -180° | 0.00
2: C7-C8-C9-O10 160°; C8-C9-O11-C12 179° | 0.13
3: C7-C8-C9-O10 70°; C8-C9-O11-C12 4° | 7.16

C#Cc1ccccc1C(C)=O

1: C7-C8-C9-C10 153° | 0.00
2: C7-C8-C9-C10 -22° | 1.33

C#Cc1ccccc1N(C)C

1: C7-C8-N9-C10 -118° | 0.00
2: C7-C8-N9-C10 114° | 3.09